Conformers of Cc1cnc(NC(=O)[C@@]23CNCC[C@@H]2CCCO3)o1, calculated (isolated molecules, atoms numbered as in the SMILES, hydrogens last, ±0.004 eV):

conformer: shape | relative energy (eV)
1: N4-C5-N6-C7 -173°; C5-N6-C7-O8 -4°; N6-C7-C9-C10 83°; C7 on C9 equatorial; O18 on C9 axial; C15 on C14 equatorial; C7 on C9 axial; C10 on C9 equatorial; C13 on C14 axial | 0.000
2: N4-C5-N6-C7 157°; C5-N6-C7-O8 4°; N6-C7-C9-C10 139°; C7 on C9 axial; O18 on C9 equatorial; C15 on C14 axial; C7 on C9 equatorial; C10 on C9 axial; C13 on C14 equatorial; hydrogen bond N11-H···O8 2.23 Å | 0.085
3: N4-C5-N6-C7 -175°; C5-N6-C7-O8 -1°; N6-C7-C9-C10 136°; C7 on C9 axial; O18 on C9 equatorial; C15 on C14 axial; C7 on C9 equatorial; C10 on C9 axial; C13 on C14 equatorial; hydrogen bond N11-H···O8 2.23 Å | 0.090
4: N4-C5-N6-C7 -24°; C5-N6-C7-O8 0°; N6-C7-C9-C10 136°; C7 on C9 axial; O18 on C9 equatorial; C15 on C14 axial; C7 on C9 equatorial; C10 on C9 axial; C13 on C14 equatorial; hydrogen bond N6-H···O18 1.96 Å; hydrogen bond N11-H···O8 2.23 Å | 0.164
5: N4-C5-N6-C7 169°; C5-N6-C7-O8 3°; N6-C7-C9-C10 99° | 0.199